## Geometry (computed, gas phase, Å, at the energy minimum)

### C[S@](=O)c1ccncn1, C5H6N2OS

15
C[S@](=O)c1ccncn1 C5H6N2OS
C 0.5761 -0.7526 2.2780
S -0.9282 0.0468 1.7033
O -1.9749 -0.9926 1.5844
C -0.3212 0.3390 0.0325
C -0.9938 -0.2329 -1.0319
C -0.4924 0.0805 -2.2889
N 0.5616 0.8803 -2.4636
C 1.1161 1.3696 -1.3551
N 0.7277 1.1446 -0.0995
H 1.4023 -0.0561 2.1555
H 0.7267 -1.6600 1.6974
H 0.4203 -0.9894 3.3270
H -1.8442 -0.8773 -0.8677
H -0.9464 -0.3195 -3.1860
H 1.9704 2.0195 -1.4854

Rotational constants (GHz): 3.303, 1.018, 0.843

### C[S@](=O)c1nccc(-c2ccc(C#N)cc2)n1, C12H9N3OS

26
C[S@](=O)c1nccc(-c2ccc(C#N)cc2)n1 C12H9N3OS
C 0.5841 2.4015 3.9152
S -0.1460 0.7562 3.8332
O 0.9598 -0.2156 3.8177
C -0.7468 0.9668 2.1303
N -1.7199 1.8634 1.9839
C -2.2023 1.9597 0.7442
C -1.7262 1.1858 -0.3048
C -0.6962 0.2888 -0.0279
C -0.0869 -0.5934 -1.0465
C 0.7193 -1.6559 -0.6282
C 1.2974 -2.5042 -1.5581
C 1.0805 -2.2915 -2.9210
C 1.6801 -3.1659 -3.8873
N 2.1635 -3.8714 -4.6681
C 0.2859 -1.2268 -3.3484
C -0.2936 -0.3855 -2.4122
N -0.2119 0.1801 1.2199
H -0.1936 3.1416 3.7450
H 1.0007 2.5005 4.9140
H 1.3720 2.4621 3.1672
H -2.9991 2.6753 0.5901
H -2.1613 1.2762 -1.2873
H 0.8849 -1.7996 0.4291
H 1.9163 -3.3291 -1.2373
H 0.1320 -1.0631 -4.4046
H -0.8927 0.4440 -2.7579

Rotational constants (GHz): 1.054, 0.195, 0.169

### C[S@](=O)c1nccc(-c2cccs2)n1, C9H8N2OS2

22
C[S@](=O)c1nccc(-c2cccs2)n1 C9H8N2OS2
C 1.2464 2.0250 -3.1970
S 1.4026 0.2482 -2.9394
O 0.1681 -0.3764 -3.4445
C 1.2933 0.3670 -1.1285
N 2.3044 1.0126 -0.5503
C 2.2469 1.0503 0.7833
C 1.2213 0.4580 1.5022
C 0.2237 -0.1962 0.7787
C -0.9112 -0.8630 1.4015
C -1.9199 -1.5276 0.7479
C -2.8809 -2.0648 1.6377
C -2.5861 -1.7992 2.9474
S -1.1439 -0.8982 3.1072
N 0.2708 -0.2401 -0.5649
H 1.3164 2.1845 -4.2697
H 0.2711 2.3369 -2.8295
H 2.0554 2.5296 -2.6752
H 3.0512 1.5701 1.2868
H 1.2048 0.5009 2.5815
H -1.9441 -1.6099 -0.3275
H -3.7503 -2.6220 1.3269
H -3.1400 -2.0856 3.8253

Rotational constants (GHz): 1.247, 0.305, 0.253